**Computed enthalpies of homolysis (gas phase, 298.15 K, ±0.4 kcal/mol)**

formylcyclopropane, O=CC1CC1

{"bond": "C-C", "radicals_formed": "formyl radical, [CH]=O + [CH]1CC1", "enthalpy_of_homolysis_kcal_per_mol": 95.1}
{"bond": "C-H", "radicals_formed": "O=[C]C1CC1 + hydrogen atom, [H]", "enthalpy_of_homolysis_kcal_per_mol": 89.6}
{"bond": "C-H", "radicals_formed": "O=C[C]1CC1 + hydrogen atom, [H]", "enthalpy_of_homolysis_kcal_per_mol": 104.6}
{"bond": "C-H", "radicals_formed": "O=CC1[CH]C1 + hydrogen atom, [H]", "enthalpy_of_homolysis_kcal_per_mol": 109.5}

O=CC1CC1CCl

{"bond": "C-C", "radicals_formed": "formyl radical, [CH]=O + ClCC1[CH]C1", "enthalpy_of_homolysis_kcal_per_mol": 94.8}
{"bond": "C-C", "radicals_formed": "O=CC1[CH]C1 + [CH2]Cl", "enthalpy_of_homolysis_kcal_per_mol": 98.1}
{"bond": "C-Cl", "radicals_formed": "[CH2]C1CC1C=O + chlorine atom, [Cl]", "enthalpy_of_homolysis_kcal_per_mol": 81.1}
{"bond": "C-H", "radicals_formed": "O=[C]C1CC1CCl + hydrogen atom, [H]", "enthalpy_of_homolysis_kcal_per_mol": 90.1}
{"bond": "C-H", "radicals_formed": "O=C[C]1CC1CCl + hydrogen atom, [H]", "enthalpy_of_homolysis_kcal_per_mol": 104.8}
{"bond": "C-H", "radicals_formed": "O=CC1[CH]C1CCl + hydrogen atom, [H]", "enthalpy_of_homolysis_kcal_per_mol": 109.8}
{"bond": "C-H", "radicals_formed": "O=CC1C[C]1CCl + hydrogen atom, [H]", "enthalpy_of_homolysis_kcal_per_mol": 107.4}
{"bond": "C-H", "radicals_formed": "O=CC1CC1[CH]Cl + hydrogen atom, [H]", "enthalpy_of_homolysis_kcal_per_mol": 94.6}

dihydroxyborylcyclopropane, OB(O)C1CC1

{"bond": "B-O", "radicals_formed": "hydroxyl radical, [OH] + O[B]C1CC1", "enthalpy_of_homolysis_kcal_per_mol": 148.2}
{"bond": "C-B", "radicals_formed": "O[B]O + [CH]1CC1", "enthalpy_of_homolysis_kcal_per_mol": 114.0}
{"bond": "O-H", "radicals_formed": "[O]B(O)C1CC1 + hydrogen atom, [H]", "enthalpy_of_homolysis_kcal_per_mol": 114.1}
{"bond": "C-H", "radicals_formed": "OB(O)[C]1CC1 + hydrogen atom, [H]", "enthalpy_of_homolysis_kcal_per_mol": 102.8}
{"bond": "C-H", "radicals_formed": "OB(O)C1[CH]C1 + hydrogen atom, [H]", "enthalpy_of_homolysis_kcal_per_mol": 108.1}

OB(O)C1CC1CCl

{"bond": "B-O", "radicals_formed": "hydroxyl radical, [OH] + O[B]C1CC1CCl", "enthalpy_of_homolysis_kcal_per_mol": 148.6}
{"bond": "C-B", "radicals_formed": "O[B]O + ClCC1[CH]C1", "enthalpy_of_homolysis_kcal_per_mol": 114.8}
{"bond": "C-C", "radicals_formed": "OB(O)C1[CH]C1 + [CH2]Cl", "enthalpy_of_homolysis_kcal_per_mol": 97.7}
{"bond": "C-Cl", "radicals_formed": "[CH2]C1CC1B(O)O + chlorine atom, [Cl]", "enthalpy_of_homolysis_kcal_per_mol": 82.1}
{"bond": "O-H", "radicals_formed": "[O]B(O)C1CC1CCl + hydrogen atom, [H]", "enthalpy_of_homolysis_kcal_per_mol": 114.7}
{"bond": "C-H", "radicals_formed": "OB(O)[C]1CC1CCl + hydrogen atom, [H]", "enthalpy_of_homolysis_kcal_per_mol": 101.7}
{"bond": "C-H", "radicals_formed": "OB(O)C1[CH]C1CCl + hydrogen atom, [H]", "enthalpy_of_homolysis_kcal_per_mol": 109.0}
{"bond": "C-H", "radicals_formed": "OB(O)C1C[C]1CCl + hydrogen atom, [H]", "enthalpy_of_homolysis_kcal_per_mol": 107.7}
{"bond": "C-H", "radicals_formed": "OB(O)C1CC1[CH]Cl + hydrogen atom, [H]", "enthalpy_of_homolysis_kcal_per_mol": 96.1}

hydroxymethylcyclopropane, OCC1CC1

{"bond": "C-O", "radicals_formed": "hydroxyl radical, [OH] + [CH2]C1CC1", "enthalpy_of_homolysis_kcal_per_mol": 91.9}
{"bond": "C-C", "radicals_formed": "[CH2]O + [CH]1CC1", "enthalpy_of_homolysis_kcal_per_mol": 96.1}
{"bond": "O-H", "radicals_formed": "[O]CC1CC1 + hydrogen atom, [H]", "enthalpy_of_homolysis_kcal_per_mol": 105.0}
{"bond": "C-H", "radicals_formed": "O[CH]C1CC1 + hydrogen atom, [H]", "enthalpy_of_homolysis_kcal_per_mol": 94.2}
{"bond": "C-H", "radicals_formed": "OC[C]1CC1 + hydrogen atom, [H]", "enthalpy_of_homolysis_kcal_per_mol": 107.4}
{"bond": "C-H", "radicals_formed": "OCC1[CH]C1 + hydrogen atom, [H]", "enthalpy_of_homolysis_kcal_per_mol": 108.8}

OCC1CC1S

{"bond": "C-O", "radicals_formed": "hydroxyl radical, [OH] + [CH2]C1CC1S", "enthalpy_of_homolysis_kcal_per_mol": 91.3}
{"bond": "C-C", "radicals_formed": "[CH2]O + SC1[CH]C1", "enthalpy_of_homolysis_kcal_per_mol": 95.6}
{"bond": "C-S", "radicals_formed": "OCC1[CH]C1 + sulfanyl radical, [SH]", "enthalpy_of_homolysis_kcal_per_mol": 83.3}
{"bond": "O-H", "radicals_formed": "[O]CC1CC1S + hydrogen atom, [H]", "enthalpy_of_homolysis_kcal_per_mol": 104.8}
{"bond": "C-H", "radicals_formed": "O[CH]C1CC1S + hydrogen atom, [H]", "enthalpy_of_homolysis_kcal_per_mol": 93.3}
{"bond": "C-H", "radicals_formed": "OC[C]1CC1S + hydrogen atom, [H]", "enthalpy_of_homolysis_kcal_per_mol": 106.1}
{"bond": "C-H", "radicals_formed": "OCC1[CH]C1S + hydrogen atom, [H]", "enthalpy_of_homolysis_kcal_per_mol": 108.5}
{"bond": "C-H", "radicals_formed": "OCC1C[C]1S + hydrogen atom, [H]", "enthalpy_of_homolysis_kcal_per_mol": 100.6}
{"bond": "S-H", "radicals_formed": "OCC1CC1[S] + hydrogen atom, [H]", "enthalpy_of_homolysis_kcal_per_mol": 82.8}

OCCC1CC1C(F)F

{"bond": "C-O", "radicals_formed": "hydroxyl radical, [OH] + [CH2]CC1CC1C(F)F", "enthalpy_of_homolysis_kcal_per_mol": 95.6}
{"bond": "C-C", "radicals_formed": "[CH2]O + [CH2]C1CC1C(F)F", "enthalpy_of_homolysis_kcal_per_mol": 85.6}
{"bond": "C-C", "radicals_formed": "[CH2]CO + FC(F)C1[CH]C1", "enthalpy_of_homolysis_kcal_per_mol": 100.7}
{"bond": "C-C", "radicals_formed": "OCCC1[CH]C1 + F[CH]F", "enthalpy_of_homolysis_kcal_per_mol": 105.8}
{"bond": "C-F", "radicals_formed": "OCCC1CC1[CH]F + fluorine atom, [F]", "enthalpy_of_homolysis_kcal_per_mol": 120.3}
{"bond": "O-H", "radicals_formed": "[O]CCC1CC1C(F)F + hydrogen atom, [H]", "enthalpy_of_homolysis_kcal_per_mol": 106.3}
{"bond": "C-H", "radicals_formed": "O[CH]CC1CC1C(F)F + hydrogen atom, [H]", "enthalpy_of_homolysis_kcal_per_mol": 95.3}
{"bond": "C-H", "radicals_formed": "OC[CH]C1CC1C(F)F + hydrogen atom, [H]", "enthalpy_of_homolysis_kcal_per_mol": 99.2}
{"bond": "C-H", "radicals_formed": "OCC[C]1CC1C(F)F + hydrogen atom, [H]", "enthalpy_of_homolysis_kcal_per_mol": 106.4}
{"bond": "C-H", "radicals_formed": "OCCC1[CH]C1C(F)F + hydrogen atom, [H]", "enthalpy_of_homolysis_kcal_per_mol": 110.1}
{"bond": "C-H", "radicals_formed": "OCCC1C[C]1C(F)F + hydrogen atom, [H]", "enthalpy_of_homolysis_kcal_per_mol": 110.0}
{"bond": "C-H", "radicals_formed": "OCCC1CC1[C](F)F + hydrogen atom, [H]", "enthalpy_of_homolysis_kcal_per_mol": 101.3}

2-cyclopropylfuran, c1coc(C2CC2)c1

{"bond": "C-C", "radicals_formed": "[c]1ccco1 + [CH]1CC1", "enthalpy_of_homolysis_kcal_per_mol": 121.2}
{"bond": "C-H", "radicals_formed": "[c]1coc(C2CC2)c1 + hydrogen atom, [H]", "enthalpy_of_homolysis_kcal_per_mol": 119.7}
{"bond": "C-H", "radicals_formed": "[c]1ccc(C2CC2)o1 + hydrogen atom, [H]", "enthalpy_of_homolysis_kcal_per_mol": 119.4}
{"bond": "C-H", "radicals_formed": "c1coc([C]2CC2)c1 + hydrogen atom, [H]", "enthalpy_of_homolysis_kcal_per_mol": 96.0}
{"bond": "C-H", "radicals_formed": "[CH]1CC1c1ccco1 + hydrogen atom, [H]", "enthalpy_of_homolysis_kcal_per_mol": 108.1}
{"bond": "C-H", "radicals_formed": "[c]1ccoc1C1CC1 + hydrogen atom, [H]", "enthalpy_of_homolysis_kcal_per_mol": 119.8}